## Calculated acidities (isolated molecules, 298.15 K, ±0.02 eV)

### N#Cc1cc(C(=O)O)[nH]n1

ion formed	atom	deprotonation enthalpy (eV)
N#Cc1cc(C(=O)[O-])[nH]n1	O	13.925
N#Cc1cc(C(=O)O)[n-]n1	N	14.120

### NC(=O)CO

ion formed	atom	deprotonation enthalpy (eV)
[NH-]C(=O)CO	N	15.243
NC(=O)C[O-]	O	15.665
NC(=O)[CH-]O	C	16.262

### C#Cc1cc(C2CC2)nc(C(C)C)n1

ion formed	atom	deprotonation enthalpy (eV)
[C-]#Cc1cc(C2CC2)nc(C(C)C)n1	C	15.750

### CCc1c[nH]c(C(C)=O)n1

ion formed	atom	deprotonation enthalpy (eV)
CCc1c[n-]c(C(C)=O)n1	N	14.869
[CH2-]C(=O)c1nc(CC)c[nH]1	C	15.571